Calculated conformers (gas phase, atoms numbered as in the SMILES, hydrogens last, ±0.4 kJ/mol)

CC(C)[C@H]1C=C[C@@H](C(=O)O)C=C1

{"conformer": "1", "shape": "C1-C2-C4-C5 -66°; C6-C7-C8-O9 12°; C7-C8-O10-H24 -178°", "energy_above_the_lowest_kj_per_mol": 0.0}
{"conformer": "2", "shape": "C1-C2-C4-C5 179°; C6-C7-C8-O9 109°; C7-C8-O10-H24 178°", "energy_above_the_lowest_kj_per_mol": 4.9}
{"conformer": "3", "shape": "C1-C2-C4-C5 179°; C6-C7-C8-O9 113°; C7-C8-O10-H24 179°", "energy_above_the_lowest_kj_per_mol": 5.0}
{"conformer": "4", "shape": "C1-C2-C4-C5 170°; C6-C7-C8-O9 -110°; C7-C8-O10-H24 2°", "energy_above_the_lowest_kj_per_mol": 9.8}
{"conformer": "5", "shape": "C1-C2-C4-C5 177°; C6-C7-C8-O9 -150°; C7-C8-O10-H24 -5°", "energy_above_the_lowest_kj_per_mol": 14.1}

CC(C)[C@H]1C=C[C@H](C(=O)O)C=C1

{"conformer": "1", "shape": "C1-C2-C4-C5 65°; C6-C7-C8-O9 -4°; C7-C8-O10-H24 180°", "energy_above_the_lowest_kj_per_mol": 0.0}
{"conformer": "2", "shape": "C1-C2-C4-C5 56°; C6-C7-C8-O9 -5°; C7-C8-O10-H24 180°", "energy_above_the_lowest_kj_per_mol": 3.8}
{"conformer": "3", "shape": "C1-C2-C4-C5 169°; C6-C7-C8-O9 119°; C7-C8-O10-H24 0°", "energy_above_the_lowest_kj_per_mol": 11.4}
{"conformer": "4", "shape": "C1-C2-C4-C5 56°; C6-C7-C8-O9 116°; C7-C8-O10-H24 0°", "energy_above_the_lowest_kj_per_mol": 15.4}
{"conformer": "5", "shape": "C1-C2-C4-C5 64°; C6-C7-C8-O9 -9°; C7-C8-O10-H24 -1°", "energy_above_the_lowest_kj_per_mol": 22.8}

CC(C)[C@H]1C=C[C@H](C(F)(F)F)C=C1

{"conformer": "1", "shape": "C1-C2-C4-C5 -60°; C6-C7-C8-F9 58°", "energy_above_the_lowest_kj_per_mol": 0.0}
{"conformer": "2", "shape": "C1-C2-C4-C5 178°; C6-C7-C8-F9 177°", "energy_above_the_lowest_kj_per_mol": 4.2}

CC(C)[C@H]1C=C[C@@H](C(F)F)C=C1

{"conformer": "1", "shape": "C1-C2-C4-C5 -65°; C6-C7-C8-F9 -177°", "energy_above_the_lowest_kj_per_mol": 0.0}
{"conformer": "2", "shape": "C1-C2-C4-C5 56°; C6-C7-C8-F9 -176°", "energy_above_the_lowest_kj_per_mol": 3.8}
{"conformer": "3", "shape": "C1-C2-C4-C5 65°; C6-C7-C8-F9 -61°", "energy_above_the_lowest_kj_per_mol": 4.9}
{"conformer": "4", "shape": "C1-C2-C4-C5 179°; C6-C7-C8-F9 67°", "energy_above_the_lowest_kj_per_mol": 8.0}